Isomers (calculated, isolated molecules, 298.15 K)

C10H19OP (±0.2 kcal/mol)

isomer: ΔH relative to the lowest isomer listed (kcal/mol)
CP(C)[C@]1(C)CO[C@H]2CCC[C@H]21: 0.0
CP(C)[C@]1(C)CO[C@@H]2CCC[C@@H]21: 0.3
CP(C)[C@]1(C)CO[C@@H]2CCC[C@H]21: 11.3
CP(C)[C@]1(C)CO[C@H]2CCC[C@@H]21: 11.4

C18H29N3O2 (±0.3 kcal/mol)

CO[C@H]([C@H](N)Nc1ccc(CCO)cn1)[C@@]12CCC[C@@H]1CCC2: 0.0
CO[C@H]([C@@H](N)Nc1ccc(CCO)cn1)[C@@]12CCC[C@@H]1CCC2: 0.2
CO[C@H]([C@H](N)Nc1ccc(CCO)cn1)[C@@]12CCC[C@H]1CCC2: 11.6
CO[C@H]([C@@H](N)Nc1ccc(CCO)cn1)[C@@]12CCC[C@H]1CCC2: 14.3

C7H10O5S (±0.6 kcal/mol)

CC(=O)OCC(=O)SCCC(=O)O: 0.0
COC(=O)CC(=O)SCCC(=O)O: 2.8
C[S@](=O)[C@@H]1C(=O)OC[C@H]1CC(=O)O: 18.5
CS(=O)(=O)C/C=C/C(=O)CC(=O)O: 29.3
C[S@](=O)CC(=O)/C=C(\O)CC(=O)O: 30.2
C[S@](=O)C(=O)CCC(=O)CC(=O)O: 31.0
CC(=O)OC(=O)CCC(=O)[S@](C)=O: 31.2
CC(=O)CC(=O)OC(=O)C[S@](C)=O: 32.7
CC(=O)O/C(O)=C/C(=O)C[S@](C)=O: 35.6
COC(=O)/C(O)=C/C(=O)C[S@](C)=O: 45.4
C=C[C@H](OC(=O)CC=O)S(C)(=O)=O: 49.8
C=CO[C@H](/C=C/C(=O)O)S(C)(=O)=O: 54.7

C13H14F2S (±0.3 kcal/mol)

C=C[C@H](S/C=C/Cc1ccccc1)C(F)F: 0.0
C=C[C@H](S/C=C\Cc1ccccc1)C(F)F: 0.3

C10H20O2 (±0.2 kcal/mol)

CCO[C@H]1CC[C@H](C)CCCO1: 0.0
CCO[C@H]1CC[C@@H](C)CCCO1: 0.6

C12H18FNO2S (±0.3 kcal/mol)

C[C@H]1SC[C@H]2[C@H](F)C[C@@H](C=O)C[C@@]12NCC=O: 0.0
C[C@H]1SC[C@H]2[C@H](F)C[C@@H](C=O)C[C@]12NCC=O: 1.3
C[C@H]1SC[C@@H]2[C@H](F)C[C@@H](C=O)C[C@]12NCC=O: 1.5
C[C@H]1SC[C@H]2[C@@H](F)C[C@H](C=O)C[C@]12NCC=O: 2.6

C11H20BN3O4 (±0.8 kcal/mol)

CO[C@H](CN)C(C)(C)c1c(OB(O)O)cnnc1C: 0.0
O/N=C/[C@H]1[C@H](B(O)O)O[C@H]2CCCN[C@@H]3CCN[C@]312: 36.5

C4H6FNO2S (±0.4 kcal/mol)

O=C(CCF)O/N=C\S: 0.0
CS/C=N/OC(=O)CF: 6.5
O=C(CS)O/N=C\CF: 6.6